# Enthalpies of isomers of C7H13NO2, computed (isolated molecules, 298.15 K, ±0.8 kJ/mol)

isomer: relative enthalpy (kJ/mol)
- C=CC/C(=N/CCO)OC: 16.1
- C=CC/C(=N\CCO)OC: 0.0